# Conformers, calculated (isolated molecules, atoms numbered as in the SMILES, hydrogens last, machine-learned potential, ±0.4 kJ/mol)

## O=C(O)[C@@H]1CCCCC[C@H]2C[C@@H]3NCS[C@@H]3C[C@@H]21

| conformer | shape | relative energy (kJ/mol) |
| --- | --- | --- |
| 1 | O1-C2-O3-H19 0°; O1-C2-C4-C5 5°; C9 on C10 equatorial; N13 on C12 axial; S15 on C16 equatorial; C4 on C18 equatorial | 0.00 |
| 2 | O1-C2-O3-H19 1°; O1-C2-C4-C5 148°; C9 on C10 equatorial; N13 on C12 axial; S15 on C16 equatorial; C4 on C18 equatorial | 4.28 |
| 3 | O1-C2-O3-H19 0°; O1-C2-C4-C5 13°; C9 on C10 equatorial; N13 on C12 axial; S15 on C16 equatorial; C4 on C18 equatorial | 5.58 |
| 4 | O1-C2-O3-H19 0°; O1-C2-C4-C5 137°; C9 on C10 equatorial; N13 on C12 axial; S15 on C16 equatorial; C4 on C18 equatorial | 7.75 |
| 5 | O1-C2-O3-H19 0°; O1-C2-C4-C5 -166°; C9 on C10 equatorial; N13 on C12 axial; S15 on C16 equatorial; C4 on C18 equatorial | 8.98 |

## CC[C@@H]1C=CCC[C@@H]1[SiH3]

| conformer | shape | relative energy (kJ/mol) |
| --- | --- | --- |
| 1 | C1-C2-C3-C4 -174° | 0.00 |
| 2 | C1-C2-C3-C4 -57° | 1.04 |
| 3 | C1-C2-C3-C4 64° | 5.04 |
| 4 | C1-C2-C3-C4 46° | 11.82 |

## N#CCCC(=O)S

| conformer | shape | relative energy (kJ/mol) |
| --- | --- | --- |
| 1 | C2-C3-C4-C5 180°; C3-C4-C5-O6 0°; C4-C5-S7-H12 -180° | 0.00 |
| 2 | C2-C3-C4-C5 71°; C3-C4-C5-O6 21°; C4-C5-S7-H12 -176° | 2.67 |
| 3 | C2-C3-C4-C5 -180°; C3-C4-C5-O6 0°; C4-C5-S7-H12 0° | 3.29 |
| 4 | C2-C3-C4-C5 72°; C3-C4-C5-O6 11°; C4-C5-S7-H12 3° | 7.38 |

## NC(=O)c1cccc(C[C@@H](OB(O)O)S(N)(=O)=O)c1

| conformer | shape | relative energy (kJ/mol) |
| --- | --- | --- |
| 1 | H20-N1-C2-O3 10°; N1-C2-C4-C5 159°; C7-C8-C9-C10 87°; C8-C9-C10-O11 66°; C9-C10-O11-B12 -121° | 0.00 |
| 2 | H20-N1-C2-O3 -159°; N1-C2-C4-C5 21°; C7-C8-C9-C10 -96°; C8-C9-C10-O11 62°; C9-C10-O11-B12 -146°; hydrogen bond O14-H···O18 1.95 Å | 2.44 |
| 3 | H20-N1-C2-O3 -5°; N1-C2-C4-C5 41°; C7-C8-C9-C10 102°; C8-C9-C10-O11 71°; C9-C10-O11-B12 -97°; hydrogen bond O13-H···O3 2.02 Å | 3.88 |
| 4 | H20-N1-C2-O3 -158°; N1-C2-C4-C5 -160°; C7-C8-C9-C10 108°; C8-C9-C10-O11 155°; C9-C10-O11-B12 -146°; hydrogen bond O13-H···O18 1.91 Å | 8.59 |
| 5 | H20-N1-C2-O3 7°; N1-C2-C4-C5 167°; C7-C8-C9-C10 76°; C8-C9-C10-O11 -64°; C9-C10-O11-B12 -139° | 14.33 |

## O=C(Nc1ncncc1OC(F)(F)F)c1ccc(F)cc1

| conformer | shape | relative energy (kJ/mol) |
| --- | --- | --- |
| 1 | O1-C2-N3-C4 1°; C2-N3-C4-N5 131°; C8-C9-O10-C11 84°; C9-O10-C11-F12 57°; O1-C2-C15-C16 -22° | 0.00 |
| 2 | O1-C2-N3-C4 2°; C2-N3-C4-N5 133°; C8-C9-O10-C11 -46°; C9-O10-C11-F12 -162°; O1-C2-C15-C16 159° | 0.13 |
| 3 | O1-C2-N3-C4 144°; C2-N3-C4-N5 -1°; C8-C9-O10-C11 81°; C9-O10-C11-F12 176°; O1-C2-C15-C16 -31° | 4.53 |
| 4 | O1-C2-N3-C4 159°; C2-N3-C4-N5 152°; C8-C9-O10-C11 84°; C9-O10-C11-F12 178°; O1-C2-C15-C16 143° | 9.68 |

## CP(C)c1ccc(CCl)cc1

| conformer | shape | relative energy (kJ/mol) |
| --- | --- | --- |
| 1 | C1-P2-C4-C5 50°; C6-C7-C8-Cl9 87° | 0.00 |
| 2 | C1-P2-C4-C5 -143°; C6-C7-C8-Cl9 89° | 1.40 |
| 3 | C1-P2-C4-C5 42°; C6-C7-C8-Cl9 90° | 1.94 |